## Conformers (calculated, isolated molecules, atoms numbered as in the SMILES, hydrogens last, ±0.1 kcal/mol)

### C[Si](C)(C)c1cc(Sc2cncnc2)cc(F)c1C#N

conformer	shape	relative energy (kcal/mol)
1	C1-Si2-C5-C6 119°; C6-C7-S8-C9 5°; C7-S8-C9-C10 -98°	0.00
2	C1-Si2-C5-C6 118°; C6-C7-S8-C9 -178°; C7-S8-C9-C10 87°	0.43
3	C1-Si2-C5-C6 1°; C6-C7-S8-C9 175°; C7-S8-C9-C10 -82°	0.45

### C[Si](C)(C)c1cc2c(C(=O)Cn3cc(NO)cc3O)ncnc2[nH]1

conformer	shape	relative energy (kcal/mol)
1	C1-Si2-C5-C6 -126°; C7-C8-C9-O10 11°; C8-C9-C11-N12 65°; C9-C11-N12-C13 74°; C13-C14-N15-O16 -16°; hydrogen bond O19-H···N20 1.86 Å	0.00
2	C1-Si2-C5-C6 22°; C7-C8-C9-O10 7°; C8-C9-C11-N12 67°; C9-C11-N12-C13 76°; C13-C14-N15-O16 -16°; hydrogen bond O19-H···N20 1.85 Å	0.10
3	C1-Si2-C5-C6 168°; C7-C8-C9-O10 11°; C8-C9-C11-N12 65°; C9-C11-N12-C13 75°; C13-C14-N15-O16 14°; hydrogen bond O19-H···N20 1.86 Å	0.28
4	C1-Si2-C5-C6 117°; C7-C8-C9-O10 -2°; C8-C9-C11-N12 159°; C9-C11-N12-C13 -120°; C13-C14-N15-O16 13°; hydrogen bond O19-H···O10 1.95 Å	2.62
5	C1-Si2-C5-C6 15°; C7-C8-C9-O10 0°; C8-C9-C11-N12 160°; C9-C11-N12-C13 -123°; C13-C14-N15-O16 -17°; hydrogen bond O19-H···O10 1.95 Å	2.68

### C[Si](C)(C)c1cc2c(cc1NC(=O)c1cnccn1)C[C@@H]1CN[C@@H]21

conformer	shape	relative energy (kcal/mol)
1	C1-Si2-C5-C6 -119°; C9-C10-N11-C12 15°; C10-N11-C12-O13 -2°; N11-C12-C14-C15 -180°; hydrogen bond N11-H···N19 2.11 Å	0.00
2	C1-Si2-C5-C6 -121°; C9-C10-N11-C12 18°; C10-N11-C12-O13 -2°; N11-C12-C14-C15 -179°; hydrogen bond N11-H···N19 2.11 Å	2.51
3	C1-Si2-C5-C6 -40°; C9-C10-N11-C12 -119°; C10-N11-C12-O13 -9°; N11-C12-C14-C15 174°	2.70